Electron affinities of radicals, calculated (gas phase, 298.15 K, ±1.9 kJ/mol):

radical	anion	electron affinity (kJ/mol)
[O]CC(CC(F)F)C1CC1	[O-]CC(CC(F)F)C1CC1	225
C=CC(C)C[S]	C=CC(C)C[S-]	204